## Bonds broken and formed, calculated (gas phase, 298.15 K, bond dissociation enthalpies in kJ/mol, ±2 kJ/mol)

COc1ccc(C(O)(O)CC(F)F)cc1 + ClCl (chlorine) → OC(O)(Cl)CC(F)F + COc1ccc(Cl)cc1; broken C-C in COc1ccc(C(O)(O)CC(F)F)cc1 424, Cl-Cl in ClCl (chlorine) 242; formed C-Cl in OC(O)(Cl)CC(F)F 348, C-Cl in COc1ccc(Cl)cc1 408; ΔH 666 - 756 = -90 kJ/mol

C=Cc1nc(C2CC2)c[nH]1 + CCl (chloromethane) → C=CC (propene) + Clc1nc(C2CC2)c[nH]1; broken C-C in C=Cc1nc(C2CC2)c[nH]1 512, C-Cl in CCl (chloromethane) 350; formed C-C in C=CC (propene) 423, C-Cl in Clc1nc(C2CC2)c[nH]1 404; ΔH 862 - 827 = 35 kJ/mol